Bond strengths of O=C(O)C1CCN(C(F)(F)F)C(=O)C1 (calculated, gas phase, 298.15 K, ±2 kJ/mol):

bond,radicals formed,bond dissociation enthalpy (kJ/mol)
C-C,O=[C]O + O=C1C[CH]CCN1C(F)(F)F,380
C-H,O=C(O)[C]1CCN(C(F)(F)F)C(=O)C1 + [H] (hydrogen atom),382
C-H,O=C(O)C1C[CH]N(C(F)(F)F)C(=O)C1 + [H] (hydrogen atom),393
C-H,O=C(O)C1[CH]C(=O)N(C(F)(F)F)CC1 + [H] (hydrogen atom),394
C-N,O=C1CC(C(=O)O)CC[N]1 + F[C](F)F,414
C-H,O=C(O)C1[CH]CN(C(F)(F)F)C(=O)C1 + [H] (hydrogen atom),420
C-O,O=[C]C1CCN(C(F)(F)F)C(=O)C1 + [OH] (hydroxyl radical),460
O-H,[O]C(=O)C1CCN(C(F)(F)F)C(=O)C1 + [H] (hydrogen atom),463
C-F,O=C(O)C1CCN([C](F)F)C(=O)C1 + [F] (fluorine atom),520